## Reaction enthalpies from bond strengths (computed, isolated molecules, 298.15 K, bond dissociation enthalpies in kcal/mol, machine-learned potential, ±0.6 kcal/mol)

C#CC1CC(C(C)(C)C)CCC1=O + ammonia, N -> methylamine, CN + C#CC1CC(C(C)C)CCC1=O
Broken: C-C in C#CC1CC(C(C)(C)C)CCC1=O 85.7, N-H in ammonia, N 107.2
Formed: C-N in methylamine, CN 84.2, C-H in C#CC1CC(C(C)C)CCC1=O 96.3
ΔH = 192.9 - 180.5 = 12.4 kcal/mol

C#CC1CC(C=C)CCC1=O + hydrogen chloride, Cl -> C#CC1CC(Cl)(C=C)CCC1=O + hydrogen, [H][H]
Broken: C-H in C#CC1CC(C=C)CCC1=O 84.3, Cl-H in hydrogen chloride, Cl 103.0
Formed: C-Cl in C#CC1CC(Cl)(C=C)CCC1=O 69.7, H-H in hydrogen, [H][H] 104.1
ΔH = 187.3 - 173.8 = 13.5 kcal/mol

C#CC1CC(CC)CCC1=O + chlorine, ClCl -> hydrogen chloride, Cl + C#CC1CC(C(C)Cl)CCC1=O
Broken: H-C in C#CC1CC(CC)CCC1=O 98.7, Cl-Cl in chlorine, ClCl 57.8
Formed: H-Cl in hydrogen chloride, Cl 103.0, C-Cl in C#CC1CC(C(C)Cl)CCC1=O 84.8
ΔH = 156.5 - 187.8 = -31.3 kcal/mol